Computed interaction energies (isolated molecules, molecules kept rigid in the shapes that they have in contact, zero with the same shapes far apart, ±0.4 kJ/mol)

**Cl[C@@H]1CN1 and chloroform (ClC(Cl)Cl), N···Cl**

| distance (Å) | energy (kJ/mol) |
| --- | --- |
| 3.27 | -12 |
| 3.47 | -20 |
| 3.67 | -22 |
| 3.87 | -21 |
| 4.07 | -18 |
| 4.37 | -14 |
| 4.67 | -11 |
| 5.17 | -7 |
| 5.67 | -4 |
| 6.67 | -2 |
| 7.67 | -1 |
| 9.67 | 0 |

**formamide (NC=O) and naphthalene (c1ccc2ccccc2c1), N···C**

| distance (Å) | energy (kJ/mol) |
| --- | --- |
| 3.07 | -13 |
| 3.27 | -21 |
| 3.47 | -23 |
| 3.67 | -22 |
| 3.87 | -20 |
| 4.17 | -16 |
| 4.47 | -12 |
| 4.97 | -8 |
| 5.47 | -6 |
| 6.47 | -3 |
| 7.47 | -1 |
| 9.47 | -1 |

**NCO[SiH3] and water (O), O···H**

| distance (Å) | energy (kJ/mol) |
| --- | --- |
| 1.55 | -8 |
| 1.75 | -25 |
| 1.95 | -28 |
| 2.15 | -26 |
| 2.35 | -23 |
| 2.65 | -17 |
| 2.95 | -12 |
| 3.45 | -7 |
| 3.95 | -4 |
| 4.95 | -1 |
| 5.95 | -1 |
| 7.95 | 0 |

**C[C@@H](O)CCO and phenol (Oc1ccccc1), O···H**

| distance (Å) | energy (kJ/mol) |
| --- | --- |
| 1.42 | -21 |
| 1.62 | -49 |
| 1.82 | -55 |
| 2.02 | -52 |
| 2.22 | -45 |
| 2.52 | -33 |
| 2.82 | -24 |
| 3.32 | -13 |
| 3.82 | -7 |
| 4.82 | -2 |
| 5.82 | -1 |
| 7.82 | 0 |

**pyrrole (c1cc[nH]c1) and ethylene glycol (OCCO), N···O**

| distance (Å) | energy (kJ/mol) |
| --- | --- |
| 2.64 | -18 |
| 2.84 | -32 |
| 3.04 | -35 |
| 3.24 | -33 |
| 3.44 | -29 |
| 3.74 | -23 |
| 4.04 | -18 |
| 4.54 | -11 |
| 5.04 | -7 |
| 6.04 | -3 |
| 7.04 | -1 |
| 9.04 | 0 |

**FC(F)[C@@H](F)Cl and hydrogen chloride (Cl), Cl···Cl**

| distance (Å) | energy (kJ/mol) |
| --- | --- |
| 3.73 | -7 |
| 3.93 | -10 |
| 4.13 | -11 |
| 4.33 | -11 |
| 4.53 | -9 |
| 4.83 | -7 |
| 5.13 | -6 |
| 5.63 | -3 |
| 6.13 | -2 |
| 7.13 | -1 |
| 8.13 | 0 |
| 10.13 | 0 |